**Conformers, computed (gas phase, atoms numbered as in the SMILES, hydrogens last, from a machine-learned potential, ±0.4 kJ/mol)**

FC(F)(F)c1ccc(C=C=C[SiH3])cc1:

conformer: shape, energy above the lowest (kJ/mol)
1: F1-C2-C5-C6 -93°; C7-C8-C9-C10 -179°, 0.0
2: F1-C2-C5-C6 -147°; C7-C8-C9-C10 -178°, 0.0
3: F1-C2-C5-C6 138°; C7-C8-C9-C10 -2°, 0.2
4: F1-C2-C5-C6 -108°; C7-C8-C9-C10 -1°, 0.2

FC(F)C=C=COC(F)(F)F:

1: F1-C2-C4-C5 123°; C5-C6-O7-C8 3°; C6-O7-C8-F9 -61°, 0.0
2: F1-C2-C4-C5 120°; C5-C6-O7-C8 -176°; C6-O7-C8-F9 -60°, 0.5
3: F1-C2-C4-C5 124°; C5-C6-O7-C8 -172°; C6-O7-C8-F9 -61°, 0.5

FC(F)C=C=CS:

1: F1-C2-C4-C5 -121°; C5-C6-S7-H11 0°, 0.0
2: F1-C2-C4-C5 119°; C5-C6-S7-H11 156°, 2.7

FC(F)C=C=Cc1cccs1:

1: F1-C2-C4-C5 -121°; C5-C6-C7-C8 -179°, 0.0
2: F1-C2-C4-C5 122°; C5-C6-C7-C8 -3°, 3.3

FC=C=CC1CCC1:

1: C3-C4-C5-C6 -107°, 0.0
2: C3-C4-C5-C6 -131°, 4.9
3: C3-C4-C5-C6 66°, 8.9

FC=C=COc1ccccc1:

1: C3-C4-O5-C6 2°; C4-O5-C6-C7 76°, 0.0
2: C3-C4-O5-C6 -3°; C4-O5-C6-C7 -76°, 0.8
3: C3-C4-O5-C6 -155°; C4-O5-C6-C7 -150°, 3.9